# Bonds broken and formed (computed, isolated molecules, 298.15 K, bond dissociation enthalpies in kJ/mol, ±2 kJ/mol)

CN(C)COC(=O)CF + Cl -> FCCl + CN(C)COC=O; broken C-C in CN(C)COC(=O)CF 372, Cl-H in Cl 431; formed C-Cl in FCCl 355, C-H in CN(C)COC=O 405; ΔH 803 - 760 = 43 kJ/mol

CC1CC(C=O)C(=O)O1 + ClCl -> CC1OC(=O)C(C=O)C1Cl + Cl; broken C-H in CC1CC(C=O)C(=O)O1 420, Cl-Cl in ClCl 242; formed C-Cl in CC1OC(=O)C(C=O)C1Cl 346, H-Cl in Cl 431; ΔH 662 - 777 = -115 kJ/mol